Bond dissociation enthalpies, calculated (gas phase, 298.15 K, ±0.5 kcal/mol)

C=CCOC(=O)C(N)F:

bond: radicals formed | bond dissociation enthalpy (kcal/mol)
C-H: [CH]=CCOC(=O)C(N)F + [H] (hydrogen atom) | 112.2
C-H: C=[C]COC(=O)C(N)F + [H] (hydrogen atom) | 109.8
N-H: C=CCOC(=O)C([NH])F + [H] (hydrogen atom) | 105.8
C-O: C=CC[O] + NC(F)[C]=O | 100.6
C-C: [CH]=C (vinyl radical) + [CH2]OC(=O)C(N)F | 100.0
C-F: C=CCOC(=O)[CH]N + [F] (fluorine atom) | 97.9
C-C: C=CCO[C]=O + N[CH]F | 89.7
C-N: C=CCOC(=O)[CH]F + [NH2] (amino radical) | 88.7
C-H: C=CCOC(=O)[C](N)F + [H] (hydrogen atom) | 88.4
C-H: C=C[CH]OC(=O)C(N)F + [H] (hydrogen atom) | 83.9
C-O: [CH2]C=C (allyl radical) + NC(F)C([O])=O | 76.6

FC(F)c1csnn1:

C-H: FC(F)c1[c]snn1 + [H] (hydrogen atom) | 120.0
C-C: F[CH]F + [c]1csnn1 | 108.5
C-F: [F] (fluorine atom) + F[CH]c1csnn1 | 108.4
C-H: F[C](F)c1csnn1 + [H] (hydrogen atom) | 103.2

NC(=O)c1cocc1O:

C-H: NC(=O)c1co[c]c1O + [H] (hydrogen atom) | 122.2
C-O: NC(=O)c1[c]coc1 + [OH] (hydroxyl radical) | 118.4
C-H: NC(=O)c1[c]occ1O + [H] (hydrogen atom) | 118.1
C-C: N[C]=O + Oc1[c]coc1 | 114.2
N-H: [NH]C(=O)c1cocc1O + [H] (hydrogen atom) | 112.2
C-N: [NH2] (amino radical) + O=[C]c1cocc1O | 101.2
O-H: NC(=O)c1cocc1[O] + [H] (hydrogen atom) | 82.8

C#CC(C)CCCl:

C-H: [C]#CC(C)CCCl + [H] (hydrogen atom) | 133.1
C-C: [C]#C + C[CH]CCCl | 124.4
C-H: C#CC([CH2])CCCl + [H] (hydrogen atom) | 102.7
C-H: C#CC(C)[CH]CCl + [H] (hydrogen atom) | 99.7
C-H: C#CC(C)C[CH]Cl + [H] (hydrogen atom) | 98.0
C-C: C#CC([CH2])C + [CH2]Cl | 90.5
C-H: C#C[C](C)CCCl + [H] (hydrogen atom) | 87.6
C-Cl: C#CC(C)C[CH2] + [Cl] (chlorine atom) | 85.5
C-C: C#C[CH]CCCl + [CH3] (methyl radical) | 79.3
C-C: C#C[CH]C + [CH2]CCl | 78.0

N#CCCOB(O)O:

B-O: N#CCCO[B]O + [OH] (hydroxyl radical) | 148.6
B-O: N#CCC[O] + O[B]O | 136.4
C-C: [C]#N + [CH2]COB(O)O | 121.0
O-H: N#CCCOB([O])O + [H] (hydrogen atom) | 120.3
C-O: [CH2]CC#N + [O]B(O)O | 97.4
C-H: N#CC[CH]OB(O)O + [H] (hydrogen atom) | 97.2
C-H: N#C[CH]COB(O)O + [H] (hydrogen atom) | 93.9
C-C: [CH2]C#N + [CH2]OB(O)O | 81.2

C=C(C)C(C)=CC:

C-H: [CH]=C(C)C(C)=CC + [H] (hydrogen atom) | 111.5
C-C: C=[C]C + C[C]=CC | 108.8
C-H: C=C(C)C(C)=[C]C + [H] (hydrogen atom) | 107.1
C-C: [CH]=C(C)C(=C)C + [CH3] (methyl radical) | 100.2
C-C: C=C(C)[C]=CC + [CH3] (methyl radical) | 92.1
C-C: C=[C]C(C)=CC + [CH3] (methyl radical) | 90.9
C-H: [CH2]C(=C)C(C)=CC + [H] (hydrogen atom) | 90.2
C-H: [CH2]C(=CC)C(=C)C + [H] (hydrogen atom) | 89.4
C-H: [CH2]C=C(C)C(=C)C + [H] (hydrogen atom) | 82.0

NS(=O)(=O)c1nnco1:

C-H: NS(=O)(=O)c1nn[c]o1 + [H] (hydrogen atom) | 121.9
N-H: [NH]S(=O)(=O)c1nnco1 + [H] (hydrogen atom) | 109.8
C-S: N[S](=O)=O + [c]1nnco1 | 84.9
N-S: [NH2] (amino radical) + O=[S](=O)c1nnco1 | 82.7

CSc1cc(C)cnn1:

C-H: CSc1[c]c(C)cnn1 + [H] (hydrogen atom) | 111.7
C-H: CSc1cc(C)[c]nn1 + [H] (hydrogen atom) | 108.3
C-C: CSc1c[c]cnn1 + [CH3] (methyl radical) | 103.5
C-H: [CH2]Sc1cc(C)cnn1 + [H] (hydrogen atom) | 95.3
C-H: [CH2]c1cnnc(SC)c1 + [H] (hydrogen atom) | 90.9
C-S: C[S] + Cc1c[c]nnc1 | 85.7
C-S: [CH3] (methyl radical) + Cc1cnnc([S])c1 | 75.2